**Computed electron affinities of radicals (isolated molecules, 298.15 K, ±0.6 kcal/mol)**

| radical | anion | electron affinity (kcal/mol) |
| --- | --- | --- |
| COc1oc(Cc2ccccc2)cc1C[NH] | COc1oc(Cc2ccccc2)cc1C[NH-] | 24.6 |
| [CH2]C(=O)Oc1cc(N(C)C)oc1OC | [CH2-]C(=O)Oc1cc(N(C)C)oc1OC | 47.5 |
| COc1oc([N]C(C)=O)cc1C(=O)O | COc1oc([N-]C(C)=O)cc1C(=O)O | 59.8 |
| [CH2]C(=O)Nc1cc(C(=O)O)c(OC)o1 | [CH2-]C(=O)Nc1cc(C(=O)O)c(OC)o1 | 49.6 |
| COc1oc(NC(C)=O)cc1C([O])=O | COc1oc(NC(C)=O)cc1C(=O)[O-] | 86.6 |